Castle cut from different solids and heated, 1.5 ps at each temperature, calculated

| cut from | atoms | 300 K | 700 K | 1100 K | 1600 K | 2200 K |
| --- | --- | --- | --- | --- | --- | --- |
| copper | Cu70 | loses its shape without heat | loses its shape without heat | loses its shape without heat | loses its shape without heat | loses its shape without heat |
| zinc oxide | Zn20O20 | bends but holds | bends but holds | rearranges | rearranges | rearranges |
| calcium oxide | Ca27O27 | loses its shape without heat | loses its shape without heat | loses its shape without heat | loses its shape without heat | loses its shape without heat |
| potassium bromide | K35Br35 | loses its shape without heat | loses its shape without heat | loses its shape without heat | loses its shape without heat | loses its shape without heat |
| silicon | H86Si56 | holds its shape | holds its shape | bends but holds | bends but holds | bends but holds |
| silicon | H96Si65 | holds its shape | holds its shape | holds its shape | bends but holds | holds its shape |
| silver | Ag66 | loses its shape without heat | loses its shape without heat | loses its shape without heat | loses its shape without heat | loses its shape without heat |
| germanium | Ge24H36 | bends but holds | bends but holds | bends but holds | bends but holds | holds its shape |
| silver chloride | Ag29Cl29 | loses its shape without heat | loses its shape without heat | loses its shape without heat | loses its shape without heat | loses its shape without heat |
| zinc oxide | Zn19O19 | loses its shape without heat | loses its shape without heat | loses its shape without heat | loses its shape without heat | loses its shape without heat |
| copper chloride | Cu26Cl26 | loses its shape without heat | loses its shape without heat | loses its shape without heat | loses its shape without heat | loses its shape without heat |
| silicon | H92Si68 | holds its shape | holds its shape | holds its shape | holds its shape | holds its shape |
| germanium | Ge71H100 | holds its shape | holds its shape | holds its shape | holds its shape | breaks up |
| copper chloride | Cu29Cl29 | loses its shape without heat | loses its shape without heat | loses its shape without heat | loses its shape without heat | loses its shape without heat |
| gold | Au62 | loses its shape without heat | loses its shape without heat | loses its shape without heat | loses its shape without heat | loses its shape without heat |
| table salt | Na31Cl31 | loses its shape without heat | loses its shape without heat | loses its shape without heat | loses its shape without heat | loses its shape without heat |
| germanium | Ge77H110 | holds its shape | holds its shape | holds its shape | bends but holds | loses a piece |
| silicon | H82Si60 | holds its shape | holds its shape | holds its shape | holds its shape | bends but holds |
| germanium | Ge62H82 | holds its shape | holds its shape | holds its shape | holds its shape | holds its shape |
| silicon carbide | C20H54Si17 | holds its shape | holds its shape | holds its shape | holds its shape | bends but holds |
| silicon | H92Si66 | holds its shape | holds its shape | holds its shape | holds its shape | holds its shape |
| silicon | H100Si75 | holds its shape | holds its shape | holds its shape | holds its shape | holds its shape |
| copper chloride | Cu24Cl24 | loses its shape without heat | loses its shape without heat | loses its shape without heat | loses its shape without heat | loses its shape without heat |

Dog cut from table salt, Na27Cl27, heated, 1.5 ps at each temperature

temperature (K),bonds left from before heating,pieces,outcome
300,99%,1,holds its shape
700,91%,1,bends but holds
1100,74%,1,rearranges
1600,55%,1,loses its order
2200,33%,2,loses its order and sheds a piece

Pieces at the end of 2200 K: Na26Cl26 and NaCl

Stool cut from different solids and heated, 1.5 ps at each temperature

cut from,atoms,300 K,700 K,1100 K,1600 K,2200 K
copper,Cu34,loses its shape without heat,loses its shape without heat,loses its shape without heat,loses its shape without heat,loses its shape without heat
potassium bromide,K15Br15,loses its shape without heat,loses its shape without heat,loses its shape without heat,loses its shape without heat,loses its shape without heat
cubic boron nitride,B6H18N6,bends but holds,bends but holds,bends but holds,bends but holds,breaks up
table salt,Na13Cl13,loses its shape without heat,loses its shape without heat,loses its shape without heat,loses its shape without heat,loses its shape without heat
gallium nitride,Ga10N10,loses its shape without heat,loses its shape without heat,loses its shape without heat,loses its shape without heat,loses its shape without heat
magnesium oxide,Mg19O19,loses its shape without heat,loses its shape without heat,loses its shape without heat,loses its shape without heat,loses its shape without heat
gold,Au36,bends but holds,bends but holds,bends but holds,rearranges,loses its order
silver,Ag24,loses its shape without heat,loses its shape without heat,loses its shape without heat,loses its shape without heat,loses its shape without heat
silicon carbide,C6H18Si6,bends but holds,bends but holds,bends but holds,bends but holds,bends but holds
lithium fluoride,Li17F17,loses its shape without heat,loses its shape without heat,loses its shape without heat,loses its shape without heat,loses its shape without heat
silver chloride,Ag16Cl16,loses its shape without heat,loses its shape without heat,loses its shape without heat,loses its shape without heat,loses its shape without heat
zinc sulfide,Zn11S11,loses its shape without heat,loses its shape without heat,loses its shape without heat,loses its shape without heat,loses its shape without heat
calcium oxide,Ca20O20,loses its shape without heat,loses its shape without heat,loses its shape without heat,loses its shape without heat,loses its shape without heat
diamond,C18H24,bends but holds,bends but holds,bends but holds,bends but holds,bends but holds